Enthalpies of isomers (calculated, isolated molecules, 298.15 K)

C7H8N4O4 (±0.2 kcal/mol):

{"isomer": "Cc1c(C(=O)O)nnc(NO)c1/C=N/O", "delta_h_relative_to_the_lowest_isomer_listed_kcal_per_mol": 0.0}
{"isomer": "Cc1c(C(=O)O)nnc(NO)c1/C=N\\O", "delta_h_relative_to_the_lowest_isomer_listed_kcal_per_mol": 2.4}

C7H14O2S (±0.2 kcal/mol):

{"isomer": "CCC[C@@H](CC=O)[S@@](C)=O", "delta_h_relative_to_the_lowest_isomer_listed_kcal_per_mol": 0.0}
{"isomer": "CCC[C@@H](CC=O)[S@](C)=O", "delta_h_relative_to_the_lowest_isomer_listed_kcal_per_mol": 1.1}

C16H27NSi (±0.8 kcal/mol):

{"isomer": "C[Si](C)(C)C1(NCc2ccccc2)CCCCC1", "delta_h_relative_to_the_lowest_isomer_listed_kcal_per_mol": 0.0}
{"isomer": "C[Si](C)(C)c1ccccc1CN1CCCCCC1", "delta_h_relative_to_the_lowest_isomer_listed_kcal_per_mol": 4.8}